Computed conformers (isolated molecules, atoms numbered as in the SMILES, hydrogens last, from a machine-learned potential, ±0.4 kJ/mol):

**CC(=O)Nc1sc(OC#N)nc1C(=O)CF**

| conformer | shape | ΔE (kJ/mol) |
| --- | --- | --- |
| 1 | C1-C2-N4-C5 178°; C2-N4-C5-S6 1°; S6-C7-O8-C9 -180°; N11-C12-C13-O14 180°; C12-C13-C15-F16 -180°; hydrogen bond N4-H···O14 1.98 Å | 0.00 |
| 2 | C1-C2-N4-C5 178°; C2-N4-C5-S6 0°; S6-C7-O8-C9 1°; N11-C12-C13-O14 180°; C12-C13-C15-F16 -180°; hydrogen bond N4-H···O14 1.98 Å | 5.76 |
| 3 | C1-C2-N4-C5 177°; C2-N4-C5-S6 0°; S6-C7-O8-C9 -178°; N11-C12-C13-O14 -174°; C12-C13-C15-F16 66°; hydrogen bond N4-H···O14 1.97 Å | 10.05 |
| 4 | C1-C2-N4-C5 -177°; C2-N4-C5-S6 0°; S6-C7-O8-C9 0°; N11-C12-C13-O14 174°; C12-C13-C15-F16 -65°; hydrogen bond N4-H···O14 1.97 Å | 15.22 |

**CC(=O)CCC[C@@H](Br)CCO**

| conformer | shape | ΔE (kJ/mol) |
| --- | --- | --- |
| 1 | C1-C2-C4-C5 89°; C2-C4-C5-C6 58°; C4-C5-C6-C7 58°; C5-C6-C7-Br8 66°; C6-C7-C9-C10 70°; hydrogen bond O11-H···O3 1.98 Å | 0.00 |
| 2 | C1-C2-C4-C5 -171°; C2-C4-C5-C6 72°; C4-C5-C6-C7 -176°; C5-C6-C7-Br8 -67°; C6-C7-C9-C10 57° | 9.74 |
| 3 | C1-C2-C4-C5 166°; C2-C4-C5-C6 -72°; C4-C5-C6-C7 -179°; C5-C6-C7-Br8 169°; C6-C7-C9-C10 174° | 10.21 |
| 4 | C1-C2-C4-C5 86°; C2-C4-C5-C6 177°; C4-C5-C6-C7 54°; C5-C6-C7-Br8 56°; C6-C7-C9-C10 171° | 11.15 |
| 5 | C1-C2-C4-C5 175°; C2-C4-C5-C6 -71°; C4-C5-C6-C7 175°; C5-C6-C7-Br8 64°; C6-C7-C9-C10 173° | 12.68 |